Electron affinities of radicals, calculated (gas phase, 298.15 K, from a machine-learned potential, ±0.7 kcal/mol):

radical	anion	electron affinity (kcal/mol)
C[N]C(C)(C)C1CC1(Br)C(C)COC(=O)C1(C(F)(F)F)CC1	C[N-]C(C)(C)C1CC1(Br)C(C)COC(=O)C1(C(F)(F)F)CC1	25.1
C[N]C(C(N)=O)P(C)c1cccc(P(C)C)c1	C[N-]C(C(N)=O)P(C)c1cccc(P(C)C)c1	35.9
CN[C](C(C)(c1cn[nH]n1)C(N)C(C)C)S(C)(=O)=O	CN[C-](C(C)(c1cn[nH]n1)C(N)C(C)C)S(C)(=O)=O	41.1
CN[C](C(N)=O)P(C)c1cccc(P(C)C)c1	CN[C-](C(N)=O)P(C)c1cccc(P(C)C)c1	44.5
CNC(C(C)(c1cn[nH]n1)C([NH])C(C)C)S(C)(=O)=O	CNC(C(C)(c1cn[nH]n1)C([NH-])C(C)C)S(C)(=O)=O	45.1
CN[C](C(N)=O)C(C)(C)c1n[nH]cc1NC(=O)Nc1ccncn1	CN[C-](C(N)=O)C(C)(C)c1n[nH]cc1NC(=O)Nc1ccncn1	51.4
CNC(Br)(SC)c1nsnc1C(=O)OCC=N[O]	CNC(Br)(SC)c1nsnc1C(=O)OCC=N[O-]	56.9
[CH2]S(=O)(=O)C(NC)C(C)(c1cn[nH]n1)C(N)C(C)C	[CH2-]S(=O)(=O)C(NC)C(C)(c1cn[nH]n1)C(N)C(C)C	58.1
CNC(C([NH])=O)P(C)c1cccc(P(C)C)c1	CNC(C([NH-])=O)P(C)c1cccc(P(C)C)c1	73.5
CNC(C(N)=O)C(C)(C)C1=N[N]C=C1NC(=O)Nc1ccncn1	CNC(C(N)=O)C(C)(C)c1n[n-]cc1NC(=O)Nc1ccncn1	74.2
CNC(C(N)=O)C(C)(C)c1n[nH]cc1[N]C(=O)Nc1ccncn1	CNC(C(N)=O)C(C)(C)c1n[nH]cc1[N-]C(=O)Nc1ccncn1	75.4
C[N]C(=O)n1nc(F)c(CC(OC(=O)n2cnnc2)OC(C)C)n1	C[N-]C(=O)n1nc(F)c(CC(OC(=O)n2cnnc2)OC(C)C)n1	82.0
CNC(C([NH])=O)C(C)(C)c1n[nH]cc1NC(=O)Nc1ccncn1	CNC(C([NH-])=O)C(C)(C)c1n[nH]cc1NC(=O)Nc1ccncn1	88.2
CNC(C(N)=O)C(C)(C)c1n[nH]cc1NC(=O)[N]c1ccncn1	CNC(C(N)=O)C(C)(C)c1n[nH]cc1NC(=O)[N-]c1ccncn1	88.8
CNC(C(C)(C1=N[N]N=C1)C(N)C(C)C)S(C)(=O)=O	CNC(C(C)(c1cn[n-]n1)C(N)C(C)C)S(C)(=O)=O	90.4